Calculated conformers (gas phase, atoms numbered as in the SMILES, hydrogens last, machine-learned potential, ±0.4 kJ/mol):

CP(C)[C@H]1CCC[C@H]2CCCN[C@@H]21:

| conformer | shape | ΔE (kJ/mol) |
| --- | --- | --- |
| 1 | C1-P2-C4-C5 41°; P2 on C4 equatorial; C9 on C8 equatorial; N12 on C13 equatorial; C7 on C8 equatorial; C4 on C13 equatorial | 0.0 |
| 2 | C1-P2-C4-C5 52°; P2 on C4 equatorial; C9 on C8 equatorial; N12 on C13 equatorial; C7 on C8 equatorial; C4 on C13 equatorial | 0.0 |
| 3 | C1-P2-C4-C5 -71°; P2 on C4 equatorial; C9 on C8 equatorial; N12 on C13 equatorial; C7 on C8 equatorial; C4 on C13 equatorial | 3.8 |
| 4 | C1-P2-C4-C5 161°; P2 on C4 equatorial; C9 on C8 equatorial; N12 on C13 equatorial; C7 on C8 equatorial; C4 on C13 equatorial | 5.1 |
| 5 | C1-P2-C4-C5 174° | 22.9 |

COc1cc(OC(C)=O)nc(-c2ccccc2)c1:

| conformer | shape | ΔE (kJ/mol) |
| --- | --- | --- |
| 1 | C1-O2-C3-C4 -1°; C4-C5-O6-C7 58°; C5-O6-C7-C8 180°; N10-C11-C12-C13 -156° | 0.0 |
| 2 | C1-O2-C3-C4 180°; C4-C5-O6-C7 -114°; C5-O6-C7-C8 -171°; N10-C11-C12-C13 153° | 0.4 |
| 3 | C1-O2-C3-C4 -180°; C4-C5-O6-C7 -104°; C5-O6-C7-C8 -175°; N10-C11-C12-C13 -27° | 0.5 |
| 4 | C1-O2-C3-C4 179°; C4-C5-O6-C7 -98°; C5-O6-C7-C8 -173°; N10-C11-C12-C13 -156° | 1.3 |

C[Si](C)(C)N(C(=O)[C@H]1CC[C@H]2CC[C@@H]21)C1CCCCC1:

| conformer | shape | ΔE (kJ/mol) |
| --- | --- | --- |
| 1 | C1-Si2-N5-C6 -72°; Si2-N5-C6-O7 4°; N5-C6-C8-C9 163°; Si2-N5-C15-C16 70°; N5 on C15 equatorial | 0.0 |
| 2 | C1-Si2-N5-C6 170°; Si2-N5-C6-O7 -171°; N5-C6-C8-C9 123°; Si2-N5-C15-C16 -123°; N5 on C15 equatorial | 5.8 |
| 3 | C1-Si2-N5-C6 -62°; Si2-N5-C6-O7 173°; N5-C6-C8-C9 134°; Si2-N5-C15-C16 -67°; N5 on C15 equatorial | 14.0 |
| 4 | C1-Si2-N5-C6 179°; Si2-N5-C6-O7 1°; N5-C6-C8-C9 80°; Si2-N5-C15-C16 -145°; N5 on C15 equatorial | 17.2 |

C[Si](C)(C)N(C(=O)[C@H]1CC[C@@H]2CC[C@@H]21)C1CCCCC1:

| conformer | shape | ΔE (kJ/mol) |
| --- | --- | --- |
| 1 | C1-Si2-N5-C6 -54°; Si2-N5-C6-O7 -3°; N5-C6-C8-C9 85°; Si2-N5-C15-C16 58°; N5 on C15 equatorial | 0.0 |
| 2 | C1-Si2-N5-C6 -114°; Si2-N5-C6-O7 -176°; N5-C6-C8-C9 77°; Si2-N5-C15-C16 -118°; N5 on C15 equatorial | 3.8 |
| 3 | C1-Si2-N5-C6 54°; Si2-N5-C6-O7 -176°; N5-C6-C8-C9 140°; Si2-N5-C15-C16 -120°; N5 on C15 equatorial | 4.4 |
| 4 | C1-Si2-N5-C6 -159°; Si2-N5-C6-O7 164°; N5-C6-C8-C9 154°; Si2-N5-C15-C16 58°; N5 on C15 equatorial | 13.7 |
| 5 | C1-Si2-N5-C6 -180°; Si2-N5-C6-O7 -2°; N5-C6-C8-C9 132°; Si2-N5-C15-C16 -110° | 30.2 |

CC(=O)NCc1cccc([Si](C)(C)C)c1:

| conformer | shape | ΔE (kJ/mol) |
| --- | --- | --- |
| 1 | C1-C2-N4-C5 174°; C2-N4-C5-C6 -89°; N4-C5-C6-C7 -104°; C9-C10-Si11-C12 2° | 0.0 |
| 2 | C1-C2-N4-C5 176°; C2-N4-C5-C6 -92°; N4-C5-C6-C7 -110°; C9-C10-Si11-C12 -49° | 0.8 |
| 3 | C1-C2-N4-C5 -176°; C2-N4-C5-C6 90°; N4-C5-C6-C7 103°; C9-C10-Si11-C12 -71° | 0.9 |
| 4 | C1-C2-N4-C5 -175°; C2-N4-C5-C6 91°; N4-C5-C6-C7 -75°; C9-C10-Si11-C12 -57° | 1.5 |
| 5 | C1-C2-N4-C5 -177°; C2-N4-C5-C6 96°; N4-C5-C6-C7 -62°; C9-C10-Si11-C12 145° | 2.1 |

ON(CCCc1ncn[nH]1)c1ccncc1:

| conformer | shape | ΔE (kJ/mol) |
| --- | --- | --- |
| 1 | H17-O1-N2-C3 96°; O1-N2-C3-C4 -67°; N2-C3-C4-C5 -60°; C3-C4-C5-C6 77°; C4-C5-C6-N7 24°; hydrogen bond O1-H···N7 1.87 Å | 0.0 |
| 2 | H17-O1-N2-C3 -77°; O1-N2-C3-C4 128°; N2-C3-C4-C5 -46°; C3-C4-C5-C6 -57°; C4-C5-C6-N7 81°; hydrogen bond O1-H···N7 1.91 Å | 6.3 |
| 3 | H17-O1-N2-C3 -116°; O1-N2-C3-C4 -47°; N2-C3-C4-C5 -55°; C3-C4-C5-C6 -59°; C4-C5-C6-N7 -30° | 10.1 |
| 4 | H17-O1-N2-C3 122°; O1-N2-C3-C4 -69°; N2-C3-C4-C5 -52°; C3-C4-C5-C6 -52°; C4-C5-C6-N7 -76° | 12.8 |